Computed geometry (isolated molecules, Å, at the energy minimum)

26
C10H12O4
C -0.4882 0.8895 -0.1815
H 2.4481 1.1590 -0.8012
H 0.7527 -3.3621 3.3422
C 1.0832 -2.3870 3.0044
H 1.2009 -1.7077 3.8445
C 2.1191 -0.1532 -2.6122
H -2.3464 0.7680 -1.3128
C -1.7208 1.5201 -0.8233
C -0.8799 -0.2485 0.7615
H 0.7129 -1.3584 -3.8596
C -2.5830 2.3014 0.1267
C 0.2758 -0.6946 1.6172
H 2.0282 -2.4637 2.4734
O 1.2618 -0.0450 1.8530
O 0.0557 -1.9174 2.1252
H -1.4274 2.2106 -1.6205
H 3.0825 -0.2488 -3.0798
O -2.3340 2.4780 1.2948
O -0.0621 -0.3908 -2.2012
C 0.9656 -0.7234 -3.0311
C 1.7885 0.5903 -1.4320
H -3.4935 2.7393 -0.3202
H -1.2676 -1.1038 0.2086
H 0.0302 1.6456 0.4070
H -1.6623 0.0863 1.4443
C 0.4599 0.4162 -1.2274

Structure: COC(=O)C[C@H](CC=O)c1ccco1

26
C10H12O3S
C -3.9632 -0.5779 0.2981
H -3.8259 -0.0665 1.2471
H 1.2571 1.4569 1.4426
O -2.6864 -0.8016 -0.3151
C 3.9882 -0.2737 -1.4608
O -1.3776 0.3904 2.3285
C 0.3720 -0.0016 0.1052
H -0.9789 2.3564 2.3521
C -2.0130 0.3125 -0.6146
H -4.3872 -1.5635 0.4506
H 0.0828 -0.8091 0.7804
H -0.5851 -0.9513 -1.5822
C -0.6151 0.0129 -1.0795
C -0.7732 1.3579 1.9314
S 2.5921 0.7204 -1.4794
C 1.7586 -0.3088 -0.3743
C 2.5433 -1.3711 -0.0224
H -4.5954 0.0195 -0.3528
C 3.8234 -1.3536 -0.6448
H 2.2106 -2.1363 0.6634
C 0.3201 1.3088 0.8961
H 0.2100 2.1741 0.2383
H 4.5818 -2.1053 -0.4924
H 4.8467 -0.0101 -2.0544
H -0.3255 0.7940 -1.7817
O -2.4604 1.4263 -0.4795

Structure: COC(=O)C[C@H](CC=O)c1cccs1

17
C5H10O2
H -0.7953 -0.6073 -3.3443
H 1.2320 2.2240 2.1389
H 0.1181 1.1571 -1.8078
O -1.9433 -1.1107 -1.7794
H 1.0728 -0.2997 -1.7347
O 0.8162 1.0518 0.5538
H -0.0126 -1.3101 1.6947
H -1.1180 0.4048 0.2726
H 0.7146 0.5899 2.5840
C -0.0939 0.0894 0.0406
C -0.9596 -0.5922 -2.2516
C 0.1514 -1.2932 0.6189
H 1.1791 -1.5979 0.4205
C 0.0994 0.1194 -1.4623
C 0.5499 1.4163 1.8892
H -0.4802 1.7691 2.0001
H -0.5305 -2.0106 0.1669

Structure: CO[C@H](C)CC=O

22
C7H12O3
H 0.7260 -1.0737 -0.2693
H 1.9910 -1.4118 1.9204
H 3.2313 1.3196 -1.7932
H -3.1911 0.7851 -1.5142
H 2.6834 0.3977 0.4510
C 0.6038 -0.0637 0.1283
C -3.1912 0.2272 -0.5778
C -0.6486 0.5354 -0.4700
C 2.3104 0.7437 -1.5898
O 1.7505 0.1583 -2.4864
C 0.9178 -1.3040 2.1080
H 0.7564 -1.2348 3.1798
H -0.8758 1.4863 0.0181
O 0.4052 -0.1202 1.5332
C -1.8399 -0.3928 -0.3404
H 1.7006 1.8000 0.1380
H -0.5047 0.7396 -1.5339
O -1.7093 -1.5676 -0.0777
C 1.8506 0.7577 -0.1612
H 0.3950 -2.1775 1.7137
H -3.9565 -0.5419 -0.5984
H -3.4047 0.9376 0.2219

Structure: CO[C@H](CC=O)CC(C)=O

21
C6H11NO3
C -0.3345 -1.7538 -1.0142
H -1.0840 -0.2162 2.7495
H 0.1663 2.8813 -0.6702
H -0.2199 -2.0205 -3.0159
H 1.9989 1.3809 -0.1495
C -0.7520 -0.7270 0.0187
C 0.4592 0.0607 0.5229
H -1.1888 -1.2791 0.8476
C 1.1360 0.8758 -0.5807
C 0.1855 1.8927 -1.1513
H 0.6575 -0.2119 3.1049
H -1.4961 -0.0372 -0.3770
H -0.7988 -0.4570 -2.5373
H -0.3366 1.2137 3.4796
H 1.4630 0.2093 -1.3775
C -0.1849 0.4019 2.7749
O -0.5595 1.6558 -2.0784
N -0.5851 -1.4135 -2.3039
O 0.0886 0.9938 1.5212
O 0.1945 -2.8025 -0.6912
H 1.1907 -0.6473 0.9279

Structure: CO[C@H](CC=O)CC(N)=O

23
C7H12O4
H -2.4200 -1.4105 0.9594
H 2.5393 -1.7050 -1.2891
C -0.8105 0.0335 0.8658
H 1.4058 -0.6619 -2.1770
H 0.0366 0.7072 -0.9852
C -2.4329 -0.5755 -0.9638
O -3.1166 -1.5823 -1.5445
H 2.0664 1.7466 0.0023
H -3.5845 -1.1951 -2.2948
O 1.1866 -0.7678 -0.1209
C -1.6783 -1.0470 0.2465
H -0.4497 -0.3189 1.8338
C 0.3861 0.4000 0.0053
C 2.0070 -0.7586 -1.2688
C 1.1834 1.5554 0.6176
O -2.4589 0.5506 -1.3902
C 1.6502 1.2421 2.0116
H -1.0789 -1.9108 -0.0401
H 2.2225 0.3058 2.1227
H 2.7377 0.0543 -1.2458
O 1.4271 1.9421 2.9711
H -1.4004 0.9327 1.0440
H 0.5821 2.4632 0.6401

Structure: CO[C@H](CC=O)CCC(=O)O